Conformers of OCc1cc(C2CC2)[nH]n1 (calculated, isolated molecules, atoms numbered as in the SMILES, hydrogens last, ±0.4 kJ/mol)

conformer	shape	energy above the lowest (kJ/mol)
1	H11-O1-C2-C3 7°; O1-C2-C3-C4 175°; C4-C5-C6-C7 67°; hydrogen bond O1-H···N10 2.07 Å	0.00
2	H11-O1-C2-C3 -7°; O1-C2-C3-C4 -176°; C4-C5-C6-C7 -56°; hydrogen bond O1-H···N10 2.07 Å	0.33
3	H11-O1-C2-C3 -176°; O1-C2-C3-C4 48°; C4-C5-C6-C7 107°	7.27
4	H11-O1-C2-C3 173°; O1-C2-C3-C4 -42°; C4-C5-C6-C7 118°	7.33